Bond dissociation enthalpy by substituent, calculated (isolated molecules, 298.15 K, machine-learned potential, ±0.5 kcal/mol):

substituent: molecule; product; bond dissociation enthalpy (kcal/mol)
H: NC(=O)c1ncccn1; NC(=O)c1n[c]ccn1 + [H]; 106.7
tert-butyl: CC(C)(C)c1ccnc(C(N)=O)n1; CC(C)(C)c1c[c]nc(C(N)=O)n1 + [H]; 107.1
cyclopropyl: NC(=O)c1nccc(C2CC2)n1; NC(=O)c1n[c]cc(C2CC2)n1 + [H]; 107.4
chloro: NC(=O)c1nccc(Cl)n1; NC(=O)c1n[c]cc(Cl)n1 + [H]; 107.6
dimethylamino: CN(C)c1ccnc(C(N)=O)n1; CN(C)c1c[c]nc(C(N)=O)n1 + [H]; 107.6
acetyl: CC(=O)c1ccnc(C(N)=O)n1; CC(=O)c1c[c]nc(C(N)=O)n1 + [H]; 107.8
mercapto: NC(=O)c1nccc(S)n1; NC(=O)c1n[c]cc(S)n1 + [H]; 107.9
amino: NC(=O)c1nccc(N)n1; NC(=O)c1n[c]cc(N)n1 + [H]; 107.9
methylthio: CSc1ccnc(C(N)=O)n1; CSc1c[c]nc(C(N)=O)n1 + [H]; 108.0
carbamoyl: NC(=O)c1ccnc(C(N)=O)n1; NC(=O)c1c[c]nc(C(N)=O)n1 + [H]; 108.2
methylsulfonyl: CS(=O)(=O)c1ccnc(C(N)=O)n1; CS(=O)(=O)c1c[c]nc(C(N)=O)n1 + [H]; 108.2
acetamido: CC(=O)Nc1ccnc(C(N)=O)n1; CC(=O)Nc1c[c]nc(C(N)=O)n1 + [H]; 108.4
carboxy: NC(=O)c1nccc(C(=O)O)n1; NC(=O)c1n[c]cc(C(=O)O)n1 + [H]; 108.6
hydroxy: NC(=O)c1nccc(O)n1; NC(=O)c1n[c]cc(O)n1 + [H]; 108.7